**Conformers (computed, gas phase, atoms numbered as in the SMILES, hydrogens last, machine-learned potential, ±0.004 eV)**

**C=C/C=C/C=C\C#CC**

conformer: shape, energy above the lowest (eV)
- 1: C1-C2-C3-C4 -180°; C3-C4-C5-C6 -180°, 0.000
- 2: C1-C2-C3-C4 26°; C3-C4-C5-C6 -180°, 0.134
- 3: C1-C2-C3-C4 -180°; C3-C4-C5-C6 -1°, 0.139
- 4: C1-C2-C3-C4 180°; C3-C4-C5-C6 -3°, 0.142
- 5: C1-C2-C3-C4 -31°; C3-C4-C5-C6 -12°, 0.283

**C=C/C=C\C=C/C#CC**

- 1: C1-C2-C3-C4 180°; C3-C4-C5-C6 -180°, 0.000
- 2: C1-C2-C3-C4 -41°; C3-C4-C5-C6 175°, 0.134
- 3: C1-C2-C3-C4 177°; C3-C4-C5-C6 -49°, 0.155

**C=C/C=C\C=C\C#CC**

- 1: C1-C2-C3-C4 180°; C3-C4-C5-C6 180°, 0.000
- 2: C1-C2-C3-C4 41°; C3-C4-C5-C6 -175°, 0.137
- 3: C1-C2-C3-C4 175°; C3-C4-C5-C6 -40°, 0.153

**C[C@H]1NC[C@]2(S(=O)(=O)c3ccc(F)nc3)NCC[C@H]2[C@H]1C(F)(F)F**

- 1: C4-C5-S6-O7 21°; C5-S6-C9-C10 -99°; C19-C20-C21-F22 -43°; C1 on C2 equatorial; S6 on C5 axial; N16 on C5 equatorial; C18 on C19 equatorial; C21 on C20 axial; hydrogen bond N3-H···O7 2.18 Å, 0.000
- 2: C4-C5-S6-O7 163°; C5-S6-C9-C10 -89°; C19-C20-C21-F22 79°; C1 on C2 equatorial; S6 on C5 axial; N16 on C5 equatorial; C18 on C19 equatorial; C21 on C20 axial; hydrogen bond N3-H···O8 2.13 Å, 0.037
- 3: C4-C5-S6-O7 31°; C5-S6-C9-C10 97°; C19-C20-C21-F22 -160°; C1 on C2 equatorial; S6 on C5 axial; N16 on C5 equatorial; C18 on C19 equatorial; C21 on C20 axial; hydrogen bond N3-H···O7 2.13 Å, 0.047
- 4: C4-C5-S6-O7 123°; C5-S6-C9-C10 100°; C19-C20-C21-F22 86°; C1 on C2 equatorial; S6 on C5 axial; N16 on C5 equatorial; C18 on C19 equatorial; C21 on C20 axial; hydrogen bond N16-H···O8 2.16 Å, 0.074
- 5: C4-C5-S6-O7 133°; C5-S6-C9-C10 -77°; C19-C20-C21-F22 -41°; C1 on C2 equatorial; S6 on C5 axial; N16 on C5 equatorial; C18 on C19 equatorial; C21 on C20 axial; hydrogen bond N16-H···O8 2.13 Å, 0.096

**C[C@H]1NC[C@]2(S(=O)(=O)c3ccc(F)nc3)NCC[C@@H]2[C@@H]1C(F)(F)F**

- 1: C4-C5-S6-O7 -63°; C5-S6-C9-C10 -100°; C19-C20-C21-F22 -79°; C1 on C2 equatorial; S6 on C5 axial; N16 on C5 equatorial; C18 on C19 axial; C21 on C20 equatorial, 0.000
- 2: C4-C5-S6-O7 46°; C5-S6-C9-C10 -83°; C19-C20-C21-F22 -80°; C1 on C2 equatorial; S6 on C5 axial; N16 on C5 equatorial; C18 on C19 axial; C21 on C20 equatorial; hydrogen bond N3-H···O7 2.30 Å, 0.026
- 3: C4-C5-S6-O7 45°; C5-S6-C9-C10 99°; C19-C20-C21-F22 160°; C1 on C2 equatorial; S6 on C5 axial; N16 on C5 equatorial; C18 on C19 axial; C21 on C20 equatorial; hydrogen bond N3-H···O7 2.28 Å, 0.036
- 4: C4-C5-S6-O7 -174°; C5-S6-C9-C10 -82°; C19-C20-C21-F22 -69°, 0.045
- 5: C4-C5-S6-O7 56°; C5-S6-C9-C10 101°; C19-C20-C21-F22 51°, 0.065

**C[C@H]1NC[C@@]2(S(=O)(=O)c3ccc(F)nc3)NCC[C@H]2[C@H]1C(F)(F)F**

- 1: C4-C5-S6-O7 -55°; C5-S6-C9-C10 81°; C19-C20-C21-F22 63°, 0.000
- 2: C4-C5-S6-O7 53°; C5-S6-C9-C10 -83°; C19-C20-C21-F22 -58°, 0.005
- 3: C4-C5-S6-O7 63°; C5-S6-C9-C10 93°; C19-C20-C21-F22 -177°, 0.029
- 4: C4-C5-S6-O7 63°; C5-S6-C9-C10 -91°; C19-C20-C21-F22 -57°, 0.045
- 5: C4-C5-S6-O7 -55°; C5-S6-C9-C10 -90°; C19-C20-C21-F22 -57°, 0.049